Bond dissociation enthalpies, calculated (isolated molecules, 298.15 K, machine-learned potential, ±1.9 kJ/mol):

CSC1CCC(O)CC1

bond  radicals formed          bond dissociation enthalpy (kJ/mol)
O-H   CSC1CCC([O])CC1 + [H]    443.0
C-H   CSC1C[CH]C(O)CC1 + [H]   417.9
C-H   CSC1[CH]CC(O)CC1 + [H]   416.9
C-O   CSC1CC[CH]CC1 + [OH]     401.6
C-H   CSC1CC[C](O)CC1 + [H]    394.5
C-H   [CH2]SC1CCC(O)CC1 + [H]  393.1
C-H   CS[C]1CCC(O)CC1 + [H]    387.4
C-S   [CH3] + OC1CCC([S])CC1   308.7
C-S   C[S] + OC1CC[CH]CC1      304.2

C=Cn1cccn1

bond  radicals formed       bond dissociation enthalpy (kJ/mol)
C-H   C=Cn1c[c]cn1 + [H]    504.7
C-H   C=Cn1[c]ccn1 + [H]    500.7
C-H   C=Cn1cc[c]n1 + [H]    490.3
C-H   [CH]=Cn1cccn1 + [H]   473.0
C-H   C=[C]n1cccn1 + [H]    468.7
C-N   [CH]=C + C1=C[N]N=C1  454.9